Tautomeric equilibria, calculated (gas phase, 298.15 K, ±0.3 kcal/mol)

tautomer A: tautomer B, ΔH (A to B) (kcal/mol), ΔG (A to B) (kcal/mol), B at equilibrium (%)
O=CCC(=O)CBr: O=C(C=CO)CBr, -4.0, -3.0, >99
O=CCC(=O)CBr: O=CC=C(O)CBr, -3.1, -2.0, 97
O=CCC(=O)CBr: O=CCC(O)=CBr, 7.3, 7.3, <1
O=CCC(=O)CBr: OC=CC(O)=CBr, 8.5, 9.5, <1